# Bond lengths and angles of CC(C)(C)[C@@H]1CC[C@@H](C)CC1, computed (isolated molecules, atoms numbered as in the SMILES, hydrogens last)

| bond | length (Å) |
| --- | --- |
| C1-C2 | 1.530 |
| C2-C3 | 1.531 |
| C2-C4 | 1.529 |
| C2-C5 | 1.550 |
| C5-C6 | 1.531 |
| C6-C7 | 1.525 |
| C7-C8 | 1.524 |
| C8-C9 | 1.520 |
| C8-C10 | 1.524 |
| C10-C11 | 1.525 |
| C11-C5 | 1.531 |
| C1-H12 | 1.091 |
| C1-H13 | 1.089 |
| C1-H14 | 1.092 |
| C3-H15 | 1.092 |
| C3-H16 | 1.089 |
| C3-H17 | 1.091 |
| C4-H18 | 1.090 |
| C4-H19 | 1.090 |
| C4-H20 | 1.091 |
| C5-H21 | 1.099 |
| C6-H22 | 1.094 |
| C6-H23 | 1.090 |
| C7-H24 | 1.093 |
| C7-H25 | 1.096 |
| C8-H26 | 1.097 |
| C9-H27 | 1.092 |
| C9-H28 | 1.091 |
| C9-H29 | 1.090 |
| C10-H30 | 1.093 |
| C10-H31 | 1.096 |
| C11-H32 | 1.090 |
| C11-H33 | 1.094 |

| angle | value (degrees) |
| --- | --- |
| C1-C2-C3 | 107.5 |
| C1-C2-C4 | 108.7 |
| C1-C2-C5 | 109.9 |
| C3-C2-C4 | 108.7 |
| C3-C2-C5 | 109.8 |
| C4-C2-C5 | 112.3 |
| C2-C5-C6 | 113.8 |
| C2-C5-C11 | 113.8 |
| C6-C5-C11 | 108.9 |
| C5-C6-C7 | 111.8 |
| C6-C7-C8 | 112.1 |
| C7-C8-C9 | 111.6 |
| C7-C8-C10 | 109.2 |
| C9-C8-C10 | 111.6 |